**Calculated conformers (isolated molecules, atoms numbered as in the SMILES, hydrogens last, machine-learned potential, ±0.4 kJ/mol)**

CCCSCC(=O)OC

{"conformer": "1", "shape": "C1-C2-C3-S4 58°; C2-C3-S4-C5 61°; C3-S4-C5-C6 62°; S4-C5-C6-O7 -89°; C5-C6-O8-C9 -175°", "delta_e_kj_per_mol": 0.0}
{"conformer": "2", "shape": "C1-C2-C3-S4 180°; C2-C3-S4-C5 -178°; C3-S4-C5-C6 71°; S4-C5-C6-O7 -85°; C5-C6-O8-C9 -176°", "delta_e_kj_per_mol": 1.2}
{"conformer": "3", "shape": "C1-C2-C3-S4 -64°; C2-C3-S4-C5 -175°; C3-S4-C5-C6 72°; S4-C5-C6-O7 -86°; C5-C6-O8-C9 -176°", "delta_e_kj_per_mol": 2.5}
{"conformer": "4", "shape": "C1-C2-C3-S4 180°; C2-C3-S4-C5 -98°; C3-S4-C5-C6 61°; S4-C5-C6-O7 -94°; C5-C6-O8-C9 -176°", "delta_e_kj_per_mol": 3.0}
{"conformer": "5", "shape": "C1-C2-C3-S4 -64°; C2-C3-S4-C5 -70°; C3-S4-C5-C6 -80°; S4-C5-C6-O7 -98°; C5-C6-O8-C9 -177°", "delta_e_kj_per_mol": 3.9}

OCC/C(=C/CCl)C1CC1

{"conformer": "1", "shape": "H11-O1-C2-C3 -50°; O1-C2-C3-C4 64°; C2-C3-C4-C5 -104°; C4-C5-C6-Cl7 -105°; C3-C4-C8-C9 56°", "delta_e_kj_per_mol": 0.0}
{"conformer": "2", "shape": "H11-O1-C2-C3 -50°; O1-C2-C3-C4 60°; C2-C3-C4-C5 -98°; C4-C5-C6-Cl7 -104°; C3-C4-C8-C9 -74°", "delta_e_kj_per_mol": 0.7}
{"conformer": "3", "shape": "H11-O1-C2-C3 -54°; O1-C2-C3-C4 -54°; C2-C3-C4-C5 126°; C4-C5-C6-Cl7 -111°; C3-C4-C8-C9 -61°", "delta_e_kj_per_mol": 1.7}
{"conformer": "4", "shape": "H11-O1-C2-C3 -178°; O1-C2-C3-C4 -60°; C2-C3-C4-C5 124°; C4-C5-C6-Cl7 -110°; C3-C4-C8-C9 -131°", "delta_e_kj_per_mol": 2.6}
{"conformer": "5", "shape": "H11-O1-C2-C3 -180°; O1-C2-C3-C4 -178°; C2-C3-C4-C5 -116°; C4-C5-C6-Cl7 110°; C3-C4-C8-C9 59°", "delta_e_kj_per_mol": 3.8}

CS(=O)(=O)[C@]12CNCN[C@H]1N[C@H](C[C@](O)(C#N)C(F)F)C2

{"conformer": "1", "shape": "C1-S2-C5-C6 54°; N11-C12-C13-C14 62°; C12-C13-C14-O15 -55°; C13-C14-O15-H36 38°; C13-C14-C18-F19 -69°; hydrogen bond O15-H···N11 1.90 Å", "delta_e_kj_per_mol": 0.0}
{"conformer": "2", "shape": "C1-S2-C5-C6 -174°; N11-C12-C13-C14 54°; C12-C13-C14-O15 -66°; C13-C14-O15-H36 30°; C13-C14-C18-F19 169°; S2 on C5 axial; C21 on C5 equatorial; N11 on C10 axial; hydrogen bond O15-H···N11 1.90 Å", "delta_e_kj_per_mol": 1.5}
{"conformer": "3", "shape": "C1-S2-C5-C6 172°; N11-C12-C13-C14 83°; C12-C13-C14-O15 64°; C13-C14-O15-H36 -180°; C13-C14-C18-F19 66°; hydrogen bond N7-H···O3 2.24 Å", "delta_e_kj_per_mol": 2.4}
{"conformer": "4", "shape": "C1-S2-C5-C6 -69°; N11-C12-C13-C14 168°; C12-C13-C14-O15 65°; C13-C14-O15-H36 -171°; C13-C14-C18-F19 -56°; S2 on C5 axial; C21 on C5 equatorial; N11 on C10 axial; hydrogen bond N7-H···O4 2.28 Å", "delta_e_kj_per_mol": 5.3}
{"conformer": "5", "shape": "C1-S2-C5-C6 -71°; N11-C12-C13-C14 -60°; C12-C13-C14-O15 49°; C13-C14-O15-H36 -28°; C13-C14-C18-F19 174°; hydrogen bond O15-H···N11 1.86 Å", "delta_e_kj_per_mol": 7.7}